Conformers, calculated (isolated molecules, atoms numbered as in the SMILES, hydrogens last, ±0.1 kcal/mol)

CC#C/C(CS)=N/C:

conformer,shape,energy above the lowest (kcal/mol)
1,C3-C4-C5-S6 88°; C4-C5-S6-H14 -57°,0.00
2,C3-C4-C5-S6 88°; C4-C5-S6-H14 57°,0.43
3,C3-C4-C5-S6 90°; C4-C5-S6-H14 -175°,1.39
4,C3-C4-C5-S6 -1°; C4-C5-S6-H14 -180°,2.40

CC(=O)OCC(=O)CC=O:

conformer,shape,energy above the lowest (kcal/mol)
1,C1-C2-O4-C5 178°; C2-O4-C5-C6 -67°; O4-C5-C6-O7 156°; C5-C6-C8-C9 99°; C6-C8-C9-O10 -132°,0.00
2,C1-C2-O4-C5 -179°; C2-O4-C5-C6 63°; O4-C5-C6-O7 34°; C5-C6-C8-C9 -53°; C6-C8-C9-O10 5°,0.13
3,C1-C2-O4-C5 179°; C2-O4-C5-C6 -63°; O4-C5-C6-O7 -34°; C5-C6-C8-C9 54°; C6-C8-C9-O10 -5°,0.40
4,C1-C2-O4-C5 -179°; C2-O4-C5-C6 100°; O4-C5-C6-O7 142°; C5-C6-C8-C9 84°; C6-C8-C9-O10 -125°,0.58
5,C1-C2-O4-C5 -174°; C2-O4-C5-C6 70°; O4-C5-C6-O7 11°; C5-C6-C8-C9 -157°; C6-C8-C9-O10 131°,0.67

CC(C)(CN)c1nsc(/C=N/[C@@H]2CS2)n1:

conformer,shape,energy above the lowest (kcal/mol)
1,C1-C2-C4-N5 -58°; C2-C4-N5-H24 -79°; C1-C2-C6-N7 131°; S8-C9-C10-N11 2°; C10-N11-C12-C13 -155°,0.00
2,C1-C2-C4-N5 175°; C2-C4-N5-H24 -64°; C1-C2-C6-N7 110°; S8-C9-C10-N11 -1°; C10-N11-C12-C13 -156°,0.24
3,C1-C2-C4-N5 -61°; C2-C4-N5-H24 -62°; C1-C2-C6-N7 -6°; S8-C9-C10-N11 1°; C10-N11-C12-C13 91°,0.32
4,C1-C2-C4-N5 173°; C2-C4-N5-H24 161°; C1-C2-C6-N7 93°; S8-C9-C10-N11 0°; C10-N11-C12-C13 -155°,0.65
5,C1-C2-C4-N5 -173°; C2-C4-N5-H24 -49°; C1-C2-C6-N7 -9°; S8-C9-C10-N11 0°; C10-N11-C12-C13 -155°,0.95

CC(=S)CCN:

conformer,shape,energy above the lowest (kcal/mol)
1,C1-C2-C4-C5 -107°; C2-C4-C5-N6 59°; C4-C5-N6-H14 166°,0.00
2,C1-C2-C4-C5 50°; C2-C4-C5-N6 53°; C4-C5-N6-H14 57°,0.15
3,C1-C2-C4-C5 100°; C2-C4-C5-N6 -64°; C4-C5-N6-H14 168°,0.27
4,C1-C2-C4-C5 90°; C2-C4-C5-N6 -176°; C4-C5-N6-H14 175°,0.64
5,C1-C2-C4-C5 -89°; C2-C4-C5-N6 178°; C4-C5-N6-H14 171°,1.07

C[C@@H](CCS(C)(=O)=O)C(N)=O:

conformer,shape,energy above the lowest (kcal/mol)
1,C1-C2-C3-C4 180°; C2-C3-C4-S5 65°; C3-C4-S5-C6 165°; C1-C2-C9-N10 131°; C2-C9-N10-H23 174°; hydrogen bond N10-H···O7 2.13 Å,0.00
2,C1-C2-C3-C4 176°; C2-C3-C4-S5 64°; C3-C4-S5-C6 57°; C1-C2-C9-N10 131°; C2-C9-N10-H23 16°; hydrogen bond N10-H···O8 2.14 Å,0.67
3,C1-C2-C3-C4 -152°; C2-C3-C4-S5 -60°; C3-C4-S5-C6 -59°; C1-C2-C9-N10 88°; C2-C9-N10-H23 32°,1.72
4,C1-C2-C3-C4 45°; C2-C3-C4-S5 63°; C3-C4-S5-C6 58°; C1-C2-C9-N10 21°; C2-C9-N10-H23 -172°,2.64
5,C1-C2-C3-C4 -176°; C2-C3-C4-S5 -178°; C3-C4-S5-C6 70°; C1-C2-C9-N10 92°; C2-C9-N10-H23 -1°,2.72

C=CO[C@@H](/C=C/[Si](C)(C)C)c1ccc(Cl)cc1:

conformer,shape,energy above the lowest (kcal/mol)
1,C1-C2-O3-C4 3°; C2-O3-C4-C5 162°; O3-C4-C5-C6 132°; C5-C6-Si7-C8 0°; O3-C4-C11-C12 -36°,0.00
2,C1-C2-O3-C4 5°; C2-O3-C4-C5 163°; O3-C4-C5-C6 -127°; C5-C6-Si7-C8 1°; O3-C4-C11-C12 160°,0.21
3,C1-C2-O3-C4 -1°; C2-O3-C4-C5 75°; O3-C4-C5-C6 -135°; C5-C6-Si7-C8 -1°; O3-C4-C11-C12 -6°,0.48
4,C1-C2-O3-C4 -1°; C2-O3-C4-C5 75°; O3-C4-C5-C6 -135°; C5-C6-Si7-C8 -121°; O3-C4-C11-C12 155°,0.53